Electron affinities of radicals, computed (gas phase, 298.15 K, ±2 kJ/mol):

| radical | anion | electron affinity (kJ/mol) |
| --- | --- | --- |
| C#CCC=CC1CC1B([O])O | C#CCC=CC1CC1B([O-])O | 307.6 |
| [C]#CCC=CC1CC1B(O)O | [C-]#CCC=CC1CC1B(O)O | 345.7 |
| [NH]C(=O)c1nc(C(=O)O)cs1 | [NH-]C(=O)c1nc(C(=O)O)cs1 | 373.4 |
| NC(=O)c1nc(C([O])=O)cs1 | NC(=O)c1nc(C(=O)[O-])cs1 | 378.7 |